Electron affinities of radicals, computed (isolated molecules, 298.15 K, machine-learned potential, ±0.02 eV)

radical: anion, electron affinity (eV)
O=C[CH]CCC(F)(F)F: O=C[CH-]CCC(F)(F)F, 2.173
CC(C)C=N[O]: CC(C)C=N[O-], 1.417
[C]#CCC(N)CN(C)C: [C-]#CCC(N)CN(C)C, 3.091
C#CCC([NH])CN(C)C: C#CCC([NH-])CN(C)C, 1.090
[NH]CCC(=O)OCBr: [NH-]CCC(=O)OCBr, 1.135
NC[CH]C(=O)OCBr: NC[CH-]C(=O)OCBr, 2.315
CC(C)(C[NH])CF: CC(C)(C[NH-])CF, 0.988
C=CC[CH]C(=O)N=[N+]=[N-]: C=CC[CH-]C(=O)N=[N+]=[N-], 2.313
Cc1nc(C[NH])cs1: Cc1nc(C[NH-])cs1, 0.880
[O]CCc1cncnn1: [O-]CCc1cncnn1, 2.568